Calculated conformers (gas phase, atoms numbered as in the SMILES, hydrogens last, ±0.4 kJ/mol)

C[C@H](c1ncc[nH]1)[C@H]1CCC[C@@H]2OCN(C#N)[C@H]12

conformer	shape	relative energy (kJ/mol)
1	C1-C2-C3-N4 -51°; C1-C2-C8-C9 56°; C2 on C8 equatorial; O13 on C12 axial; N15 on C18 equatorial	0.00
2	C1-C2-C3-N4 -49°; C1-C2-C8-C9 60°; hydrogen bond N7-H···N17 2.17 Å	9.45
3	C1-C2-C3-N4 165°; C1-C2-C8-C9 -76°; C2 on C8 equatorial; O13 on C12 axial; N15 on C18 equatorial	13.38
4	C1-C2-C3-N4 171°; C1-C2-C8-C9 77°; C2 on C8 equatorial; O13 on C12 axial; N15 on C18 equatorial	14.14

C[C@H](c1ncc[nH]1)[C@H]1CCC[C@@H]2OCN(C#N)[C@@H]12

conformer	shape	relative energy (kJ/mol)
1	C1-C2-C3-N4 -46°; C1-C2-C8-C9 52°; C2 on C8 axial; O13 on C12 equatorial; N15 on C18 equatorial	0.00
2	C1-C2-C3-N4 136°; C1-C2-C8-C9 159°; C2 on C8 axial; O13 on C12 equatorial; N15 on C18 equatorial	3.39
3	C1-C2-C3-N4 144°; C1-C2-C8-C9 90°; C2 on C8 axial; O13 on C12 equatorial; N15 on C18 equatorial	3.56
4	C1-C2-C3-N4 -52°; C1-C2-C8-C9 58°	7.66
5	C1-C2-C3-N4 -64°; C1-C2-C8-C9 170°; C2 on C8 axial; O13 on C12 equatorial; N15 on C18 equatorial	9.76

C[C@H](c1ncc[nH]1)[C@@H]1CCC[C@H]2OCN(C#N)[C@H]12

conformer	shape	relative energy (kJ/mol)
1	C1-C2-C3-N4 145°; C1-C2-C8-C9 -148°; C2 on C8 axial; O13 on C12 equatorial; N15 on C18 equatorial	0.00
2	C1-C2-C3-N4 -38°; C1-C2-C8-C9 27°; C2 on C8 axial; O13 on C12 equatorial; N15 on C18 equatorial; hydrogen bond N7-H···N17 2.14 Å	0.82
3	C1-C2-C3-N4 -75°; C1-C2-C8-C9 -50°; C2 on C8 axial; O13 on C12 equatorial; N15 on C18 equatorial	6.43
4	C1-C2-C3-N4 -49°; C1-C2-C8-C9 -180°; C2 on C8 axial; O13 on C12 equatorial; N15 on C18 equatorial	8.76
5	C1-C2-C3-N4 154°; C1-C2-C8-C9 -158°	9.95

C[C@H](c1ncc[nH]1)[C@H]1SS[C@@H](C(N)=O)[C@H]1B(O)O

conformer	shape	relative energy (kJ/mol)
1	C1-C2-C3-N4 -49°; C1-C2-C8-S9 77°; S10-C11-C12-N13 -59°; C11-C12-N13-H28 172°; C11-C15-B16-O17 -122°	0.00
2	C1-C2-C3-N4 -67°; C1-C2-C8-S9 -69°; S10-C11-C12-N13 -35°; C11-C12-N13-H28 179°; C11-C15-B16-O17 -157°; hydrogen bond O17-H···N4 1.80 Å	0.54
3	C1-C2-C3-N4 -41°; C1-C2-C8-S9 91°; S10-C11-C12-N13 -73°; C11-C12-N13-H28 177°; C11-C15-B16-O17 146°; hydrogen bond N7-H···O14 1.99 Å	5.58
4	C1-C2-C3-N4 -66°; C1-C2-C8-S9 175°; S10-C11-C12-N13 -74°; C11-C12-N13-H28 173°; C11-C15-B16-O17 161°	15.03
5	C1-C2-C3-N4 -37°; C1-C2-C8-S9 175°; S10-C11-C12-N13 -72°; C11-C12-N13-H28 172°; C11-C15-B16-O17 62°	22.01

C[C@H](c1ncc[nH]1)[C@H]1SS[C@@H](C(N)=O)[C@@H]1B(O)O

conformer	shape	relative energy (kJ/mol)
1	C1-C2-C3-N4 -42°; C1-C2-C8-S9 -63°; S10-C11-C12-N13 -55°; C11-C12-N13-H28 5°; C11-C15-B16-O17 -115°; hydrogen bond O18-H···O14 1.83 Å	0.00
2	C1-C2-C3-N4 -62°; C1-C2-C8-S9 173°; S10-C11-C12-N13 22°; C11-C12-N13-H28 176°; C11-C15-B16-O17 -148°; hydrogen bond O18-H···O14 1.78 Å	1.11
3	C1-C2-C3-N4 -167°; C1-C2-C8-S9 -67°; S10-C11-C12-N13 -52°; C11-C12-N13-H28 2°; C11-C15-B16-O17 47°; hydrogen bond O17-H···O14 1.83 Å; hydrogen bond O18-H···N4 1.91 Å	6.82
4	C1-C2-C3-N4 -180°; C1-C2-C8-S9 -67°; S10-C11-C12-N13 -43°; C11-C12-N13-H28 -177°; C11-C15-B16-O17 -47°	24.63
5	C1-C2-C3-N4 176°; C1-C2-C8-S9 -61°; S10-C11-C12-N13 26°; C11-C12-N13-H28 3°; C11-C15-B16-O17 -63°	29.39

C[C@H](c1ncc[nH]1)[C@@H]1SS[C@H](C(N)=O)[C@H]1B(O)O

conformer	shape	relative energy (kJ/mol)
1	C1-C2-C3-N4 -79°; C1-C2-C8-S9 -66°; S10-C11-C12-N13 52°; C11-C12-N13-H28 180°; C11-C15-B16-O17 -73°; hydrogen bond O17-H···O14 1.94 Å	0.00
2	C1-C2-C3-N4 -40°; C1-C2-C8-S9 -174°; S10-C11-C12-N13 -56°; C11-C12-N13-H28 -172°; C11-C15-B16-O17 87°	18.25
3	C1-C2-C3-N4 145°; C1-C2-C8-S9 -60°; S10-C11-C12-N13 -38°; C11-C12-N13-H28 -172°; C11-C15-B16-O17 -145°; hydrogen bond O17-H···N4 2.29 Å	23.19
4	C1-C2-C3-N4 -60°; C1-C2-C8-S9 -60°; S10-C11-C12-N13 -27°; C11-C12-N13-H28 -3°; C11-C15-B16-O17 -112°	25.79
5	C1-C2-C3-N4 -60°; C1-C2-C8-S9 -59°; S10-C11-C12-N13 116°; C11-C12-N13-H28 -11°; C11-C15-B16-O17 -112°	30.96